# Calculated conformers (gas phase, atoms numbered as in the SMILES, hydrogens last, from a machine-learned potential, ±0.1 kcal/mol)

## CC(=O)NCC(=S)OCCc1ccccc1

conformer	shape	relative energy (kcal/mol)
1	C1-C2-N4-C5 -167°; C2-N4-C5-C6 115°; N4-C5-C6-S7 5°; C5-C6-O8-C9 -179°; C6-O8-C9-C10 -179°	0.00
2	C1-C2-N4-C5 165°; C2-N4-C5-C6 -98°; N4-C5-C6-S7 -7°; C5-C6-O8-C9 179°; C6-O8-C9-C10 180°	0.03
3	C1-C2-N4-C5 177°; C2-N4-C5-C6 -131°; N4-C5-C6-S7 132°; C5-C6-O8-C9 173°; C6-O8-C9-C10 -172°	0.56
4	C1-C2-N4-C5 -170°; C2-N4-C5-C6 68°; N4-C5-C6-S7 41°; C5-C6-O8-C9 178°; C6-O8-C9-C10 -166°	0.94
5	C1-C2-N4-C5 -177°; C2-N4-C5-C6 -179°; N4-C5-C6-S7 139°; C5-C6-O8-C9 176°; C6-O8-C9-C10 -81°	0.98

## CC(=O)NCC(=S)OCN

conformer	shape	relative energy (kcal/mol)
1	C1-C2-N4-C5 -176°; C2-N4-C5-C6 166°; N4-C5-C6-S7 1°; C5-C6-O8-C9 -180°; C6-O8-C9-N10 180°	0.00
2	C1-C2-N4-C5 175°; C2-N4-C5-C6 -65°; N4-C5-C6-S7 164°; C5-C6-O8-C9 175°; C6-O8-C9-N10 -73°	0.61
3	C1-C2-N4-C5 176°; C2-N4-C5-C6 172°; N4-C5-C6-S7 -159°; C5-C6-O8-C9 179°; C6-O8-C9-N10 179°	3.19
4	C1-C2-N4-C5 165°; C2-N4-C5-C6 -90°; N4-C5-C6-S7 -8°; C5-C6-O8-C9 180°; C6-O8-C9-N10 -180°	3.46
5	C1-C2-N4-C5 19°; C2-N4-C5-C6 70°; N4-C5-C6-S7 -151°; C5-C6-O8-C9 -179°; C6-O8-C9-N10 177°	3.86